## Enthalpies of isomers of C11H9ClN2O, calculated (isolated molecules, 298.15 K, machine-learned potential, ±3 kJ/mol)

isomer                               relative enthalpy (kJ/mol)
CC(=O)Nc1ccc2ccc(Cl)cc2n1            0
CC(=O)Nc1ccc2ccc(Cl)nc2c1            19
CC(=O)Nc1cccc2nccc(Cl)c12            53
OCc1ccnc(-c2ccc(Cl)cc2)n1            94
OCc1nccc(-c2ccc(Cl)cc2)n1            96
N#CC[C@@H]1C(=O)N[C@H]1c1ccc(Cl)cc1  136